Bonds broken and formed, computed (gas phase, 298.15 K, bond dissociation enthalpies in kcal/mol, from a machine-learned potential, ±0.5 kcal/mol)

CSc1nccc(C=O)n1 + O → CO + O=Cc1ccnc(S)n1
Broken: C-S in CSc1nccc(C=O)n1 77.6, O-H in O 118.6
Formed: C-O in CO 91.8, S-H in O=Cc1ccnc(S)n1 89.8
ΔH = 196.2 - 181.6 = 14.6 kcal/mol

CN=CCCOC + [H][H] → COCCC=N + C
Broken: N-C in CN=CCCOC 74.3, H-H in [H][H] 104.1
Formed: N-H in COCCC=N 89.4, C-H in C 104.7
ΔH = 178.4 - 194.1 = -15.7 kcal/mol